## Computed geometry (isolated molecules, Å, at the energy minimum)

16
C4H6N2O2S2
C 0.1172 1.9073 1.1682
H -1.3978 1.1502 -1.4739
S 0.5794 1.6791 -0.5153
C 0.2302 -3.7241 0.5339
S -2.3439 -1.2735 -0.8638
O 0.4184 2.9040 -1.2149
H 0.0874 0.9365 1.6569
C -0.8366 -0.6503 -0.7492
N 0.2670 -1.3182 -0.3140
O 1.8177 0.9643 -0.5307
H 1.1668 -0.8569 -0.3911
H -0.8517 2.3965 1.2009
H 0.2196 -4.7257 0.8828
N -0.5771 0.6696 -1.1325
C 0.2212 -2.5941 0.1246
H 0.8822 2.5354 1.6183

Structure: C#CNC(=S)NS(C)(=O)=O